## Electron affinities of radicals, computed (isolated molecules, 298.15 K, ±0.5 kcal/mol)

radical: anion, electron affinity (kcal/mol)
N#C[CH]NC(=O)C(N)Br: N#C[CH-]NC(=O)C(N)Br, 41.3
N#CC[N]C(=O)C(N)Br: N#CC[N-]C(=O)C(N)Br, 88.5
N#CCNC(=O)[C](N)Br: N#CCNC(=O)[C-](N)Br, 47.3